Conformers (calculated, isolated molecules, atoms numbered as in the SMILES, hydrogens last, machine-learned potential, ±0.4 kJ/mol)

S=C(Nc1ccc(Cl)cc1)Nc1ccco1

| conformer | shape | relative energy (kJ/mol) |
| --- | --- | --- |
| 1 | S1-C2-N3-C4 2°; C2-N3-C4-C5 142°; S1-C2-N11-C12 -171°; C2-N11-C12-C13 -65° | 0.0 |
| 2 | S1-C2-N3-C4 -176°; C2-N3-C4-C5 53°; S1-C2-N11-C12 3°; C2-N11-C12-C13 3° | 1.2 |
| 3 | S1-C2-N3-C4 -155°; C2-N3-C4-C5 29°; S1-C2-N11-C12 -151°; C2-N11-C12-C13 38° | 2.6 |
| 4 | S1-C2-N3-C4 0°; C2-N3-C4-C5 179°; S1-C2-N11-C12 -179°; C2-N11-C12-C13 179° | 5.2 |
| 5 | S1-C2-N3-C4 2°; C2-N3-C4-C5 50°; S1-C2-N11-C12 3°; C2-N11-C12-C13 -1° | 13.4 |

S=C(Nc1ccc(Cl)cc1)Nc1cccs1

| conformer | shape | relative energy (kJ/mol) |
| --- | --- | --- |
| 1 | S1-C2-N3-C4 -4°; C2-N3-C4-C5 43°; S1-C2-N11-C12 169°; C2-N11-C12-C13 88° | 0.0 |
| 2 | S1-C2-N3-C4 0°; C2-N3-C4-C5 -38°; S1-C2-N11-C12 178°; C2-N11-C12-C13 92° | 0.7 |
| 3 | S1-C2-N3-C4 -176°; C2-N3-C4-C5 52°; S1-C2-N11-C12 5°; C2-N11-C12-C13 179° | 3.6 |
| 4 | S1-C2-N3-C4 151°; C2-N3-C4-C5 -27°; S1-C2-N11-C12 151°; C2-N11-C12-C13 146° | 6.4 |

S=C(Nc1ccccc1)Nc1ccco1

| conformer | shape | relative energy (kJ/mol) |
| --- | --- | --- |
| 1 | S1-C2-N3-C4 -180°; C2-N3-C4-C5 -127°; S1-C2-N10-C11 3°; C2-N10-C11-C12 3° | 0.0 |
| 2 | S1-C2-N3-C4 1°; C2-N3-C4-C5 136°; S1-C2-N10-C11 -177°; C2-N10-C11-C12 -49° | 1.6 |
| 3 | S1-C2-N3-C4 155°; C2-N3-C4-C5 153°; S1-C2-N10-C11 151°; C2-N10-C11-C12 -37° | 3.6 |
| 4 | S1-C2-N3-C4 0°; C2-N3-C4-C5 0°; S1-C2-N10-C11 180°; C2-N10-C11-C12 -180° | 6.8 |
| 5 | S1-C2-N3-C4 -2°; C2-N3-C4-C5 132°; S1-C2-N10-C11 -3°; C2-N10-C11-C12 2° | 14.6 |

S=C(Nc1ccccc1)Nc1cccs1

| conformer | shape | relative energy (kJ/mol) |
| --- | --- | --- |
| 1 | S1-C2-N3-C4 4°; C2-N3-C4-C5 140°; S1-C2-N10-C11 -170°; C2-N10-C11-C12 -86° | 0.0 |
| 2 | S1-C2-N3-C4 -173°; C2-N3-C4-C5 50°; S1-C2-N10-C11 4°; C2-N10-C11-C12 179° | 0.7 |
| 3 | S1-C2-N3-C4 154°; C2-N3-C4-C5 153°; S1-C2-N10-C11 150°; C2-N10-C11-C12 -30° | 4.4 |
| 4 | S1-C2-N3-C4 -151°; C2-N3-C4-C5 26°; S1-C2-N10-C11 -150°; C2-N10-C11-C12 -148° | 5.7 |

S=C(Nc1ccccc1)Nc1ccncc1

| conformer | shape | relative energy (kJ/mol) |
| --- | --- | --- |
| 1 | S1-C2-N3-C4 -176°; C2-N3-C4-C5 52°; S1-C2-N10-C11 7°; C2-N10-C11-C12 -165° | 0.0 |
| 2 | S1-C2-N3-C4 150°; C2-N3-C4-C5 -25°; S1-C2-N10-C11 149°; C2-N10-C11-C12 -16° | 1.5 |
| 3 | S1-C2-N3-C4 4°; C2-N3-C4-C5 41°; S1-C2-N10-C11 -171°; C2-N10-C11-C12 -149° | 4.0 |

S=C(Nc1ccco1)NC1CC1

| conformer | shape | relative energy (kJ/mol) |
| --- | --- | --- |
| 1 | S1-C2-N3-C4 0°; C2-N3-C4-C5 -1°; S1-C2-N9-C10 167°; C2-N9-C10-C11 81° | 0.0 |
| 2 | S1-C2-N3-C4 -169°; C2-N3-C4-C5 -91°; S1-C2-N9-C10 -4°; C2-N9-C10-C11 150° | 0.5 |
| 3 | S1-C2-N3-C4 -180°; C2-N3-C4-C5 -43°; S1-C2-N9-C10 6°; C2-N9-C10-C11 -153° | 0.8 |
| 4 | S1-C2-N3-C4 -178°; C2-N3-C4-C5 178°; S1-C2-N9-C10 -3°; C2-N9-C10-C11 152° | 3.8 |
| 5 | S1-C2-N3-C4 -150°; C2-N3-C4-C5 47°; S1-C2-N9-C10 -158°; C2-N9-C10-C11 119° | 8.0 |